Computed enthalpies of homolysis (isolated molecules, 298.15 K, machine-learned potential, ±0.5 kcal/mol)

**C=Cc1cc(F)on1**

| bond | radicals formed | enthalpy of homolysis (kcal/mol) |
| --- | --- | --- |
| C-F | C=Cc1c[c]on1 + [F] | 129.3 |
| C-H | C=Cc1[c]c(F)on1 + [H] | 122.6 |
| C-C | [CH]=C + Fc1c[c]no1 | 121.7 |
| C-H | [CH]=Cc1cc(F)on1 + [H] | 111.7 |
| C-H | C=[C]c1cc(F)on1 + [H] | 108.6 |

**C=Cc1cc(N(C)C)no1**

| bond | radicals formed | enthalpy of homolysis (kcal/mol) |
| --- | --- | --- |
| C-C | [CH]=C + CN(C)c1c[c]on1 | 123.6 |
| C-H | C=Cc1[c]c(N(C)C)no1 + [H] | 120.3 |
| C-H | [CH]=Cc1cc(N(C)C)no1 + [H] | 112.8 |
| C-H | C=[C]c1cc(N(C)C)no1 + [H] | 106.2 |
| C-N | C=Cc1c[c]no1 + C[N]C | 102.6 |
| C-H | [CH2]N(C)c1cc(C=C)on1 + [H] | 91.9 |
| C-N | C=Cc1cc([N]C)no1 + [CH3] | 74.8 |

**C=Cc1cc(NC(C)=O)on1**

| bond | radicals formed | enthalpy of homolysis (kcal/mol) |
| --- | --- | --- |
| C-H | C=Cc1[c]c(NC(C)=O)on1 + [H] | 122.4 |
| C-C | [CH]=C + CC(=O)Nc1c[c]no1 | 121.4 |
| C-N | C=Cc1c[c]on1 + CC([NH])=O | 117.8 |
| C-H | [CH]=Cc1cc(NC(C)=O)on1 + [H] | 111.9 |
| C-H | C=[C]c1cc(NC(C)=O)on1 + [H] | 108.6 |
| C-H | [CH2]C(=O)Nc1cc(C=C)no1 + [H] | 97.8 |
| N-H | C=Cc1cc([N]C(C)=O)on1 + [H] | 94.3 |
| C-C | C=Cc1cc(N[C]=O)on1 + [CH3] | 90.3 |
| C-N | C=Cc1cc([NH])on1 + C[C]=O | 78.9 |

**C=Cc1cc(O)no1**

| bond | radicals formed | enthalpy of homolysis (kcal/mol) |
| --- | --- | --- |
| C-C | [CH]=C + Oc1c[c]on1 | 124.4 |
| C-H | C=Cc1[c]c(O)no1 + [H] | 122.3 |
| C-O | C=Cc1c[c]no1 + [OH] | 117.4 |
| C-H | [CH]=Cc1cc(O)no1 + [H] | 112.7 |
| C-H | C=[C]c1cc(O)no1 + [H] | 106.1 |
| O-H | C=Cc1cc([O])no1 + [H] | 92.4 |

**C=Cc1cc(OC)on1**

| bond | radicals formed | enthalpy of homolysis (kcal/mol) |
| --- | --- | --- |
| C-H | C=Cc1[c]c(OC)on1 + [H] | 121.5 |
| C-C | [CH]=C + COc1c[c]no1 | 121.0 |
| C-H | [CH]=Cc1cc(OC)on1 + [H] | 111.6 |
| C-O | C=Cc1c[c]on1 + C[O] | 109.3 |
| C-H | C=[C]c1cc(OC)on1 + [H] | 108.3 |
| C-H | [CH2]Oc1cc(C=C)no1 + [H] | 99.7 |
| C-O | C=Cc1cc([O])on1 + [CH3] | 55.9 |

**C=Cc1cc(S(C)(=O)=O)no1**

| bond | radicals formed | enthalpy of homolysis (kcal/mol) |
| --- | --- | --- |
| C-C | [CH]=C + CS(=O)(=O)c1c[c]on1 | 125.8 |
| C-H | C=Cc1[c]c(S(C)(=O)=O)no1 + [H] | 123.4 |
| C-H | [CH]=Cc1cc(S(C)(=O)=O)no1 + [H] | 113.0 |
| C-H | C=[C]c1cc(S(C)(=O)=O)no1 + [H] | 106.3 |
| C-H | [CH2]S(=O)(=O)c1cc(C=C)on1 + [H] | 105.2 |
| C-S | C=Cc1c[c]no1 + C[S](=O)=O | 81.9 |
| C-S | C=Cc1cc([S](=O)=O)no1 + [CH3] | 74.7 |